# Electron affinities of radicals, calculated (isolated molecules, 298.15 K, machine-learned potential, ±2 kJ/mol)

| radical | anion | electron affinity (kJ/mol) |
| --- | --- | --- |
| CC(=O)C=CC(O)C[NH] | CC(=O)C=CC(O)C[NH-] | 181 |
| [CH2]C(=O)c1ncon1 | [CH2-]C(=O)c1ncon1 | 225 |
| [CH2]C(=O)C=CC(O)CN | [CH2-]C(=O)C=CC(O)CN | 251 |
| CC(=O)C=CC([O])CN | CC(=O)C=CC([O-])CN | 261 |
| CCn1nnc([O])n1 | CCn1nnc([O-])n1 | 270 |